Bond dissociation enthalpies, calculated (gas phase, 298.15 K, ±0.4 kcal/mol)

**[SiH3]CCCBr**

{"bond": "C-Br", "radicals_formed": "[CH2]CC[SiH3] + [Br] (bromine atom)", "bond_dissociation_enthalpy_kcal_per_mol": 71.6}
{"bond": "C-C", "radicals_formed": "[CH2][SiH3] + [CH2]CBr", "bond_dissociation_enthalpy_kcal_per_mol": 84.5}
{"bond": "C-Si", "radicals_formed": "[SiH3] + [CH2]CCBr", "bond_dissociation_enthalpy_kcal_per_mol": 85.9}
{"bond": "C-C", "radicals_formed": "[CH2]C[SiH3] + [CH2]Br", "bond_dissociation_enthalpy_kcal_per_mol": 87.5}
{"bond": "Si-H", "radicals_formed": "[SiH2]CCCBr + [H] (hydrogen atom)", "bond_dissociation_enthalpy_kcal_per_mol": 92.7}
{"bond": "C-H", "radicals_formed": "[SiH3]C[CH]CBr + [H] (hydrogen atom)", "bond_dissociation_enthalpy_kcal_per_mol": 93.9}
{"bond": "C-H", "radicals_formed": "[SiH3][CH]CCBr + [H] (hydrogen atom)", "bond_dissociation_enthalpy_kcal_per_mol": 98.1}
{"bond": "C-H", "radicals_formed": "[SiH3]CC[CH]Br + [H] (hydrogen atom)", "bond_dissociation_enthalpy_kcal_per_mol": 98.9}

**C#CC(Br)CC**

{"bond": "C-Br", "radicals_formed": "C#C[CH]CC + [Br] (bromine atom)", "bond_dissociation_enthalpy_kcal_per_mol": 57.8}
{"bond": "C-C", "radicals_formed": "C#C[CH]Br + [CH2]C (ethyl radical)", "bond_dissociation_enthalpy_kcal_per_mol": 78.6}
{"bond": "C-H", "radicals_formed": "C#C[C](Br)CC + [H] (hydrogen atom)", "bond_dissociation_enthalpy_kcal_per_mol": 87.0}
{"bond": "C-C", "radicals_formed": "C#CC([CH2])Br + [CH3] (methyl radical)", "bond_dissociation_enthalpy_kcal_per_mol": 88.8}
{"bond": "C-H", "radicals_formed": "C#CC(Br)[CH]C + [H] (hydrogen atom)", "bond_dissociation_enthalpy_kcal_per_mol": 96.2}
{"bond": "C-H", "radicals_formed": "C#CC(Br)C[CH2] + [H] (hydrogen atom)", "bond_dissociation_enthalpy_kcal_per_mol": 101.8}
{"bond": "C-C", "radicals_formed": "[C]#C + CC[CH]Br", "bond_dissociation_enthalpy_kcal_per_mol": 121.3}
{"bond": "C-H", "radicals_formed": "[C]#CC(Br)CC + [H] (hydrogen atom)", "bond_dissociation_enthalpy_kcal_per_mol": 133.6}

**C#CCCC(Br)Br**

{"bond": "C-Br", "radicals_formed": "C#CCC[CH]Br + [Br] (bromine atom)", "bond_dissociation_enthalpy_kcal_per_mol": 66.4}
{"bond": "C-C", "radicals_formed": "C#C[CH2] + [CH2]C(Br)Br", "bond_dissociation_enthalpy_kcal_per_mol": 78.4}
{"bond": "C-H", "radicals_formed": "C#C[CH]CC(Br)Br + [H] (hydrogen atom)", "bond_dissociation_enthalpy_kcal_per_mol": 89.9}
{"bond": "C-C", "radicals_formed": "C#CC[CH2] + Br[CH]Br", "bond_dissociation_enthalpy_kcal_per_mol": 90.1}
{"bond": "C-H", "radicals_formed": "C#CCC[C](Br)Br + [H] (hydrogen atom)", "bond_dissociation_enthalpy_kcal_per_mol": 96.4}
{"bond": "C-H", "radicals_formed": "C#CC[CH]C(Br)Br + [H] (hydrogen atom)", "bond_dissociation_enthalpy_kcal_per_mol": 98.8}
{"bond": "C-C", "radicals_formed": "[C]#C + [CH2]CC(Br)Br", "bond_dissociation_enthalpy_kcal_per_mol": 125.8}
{"bond": "C-H", "radicals_formed": "[C]#CCCC(Br)Br + [H] (hydrogen atom)", "bond_dissociation_enthalpy_kcal_per_mol": 133.5}

**C#CCCCCBr**

{"bond": "C-Br", "radicals_formed": "C#CCCC[CH2] + [Br] (bromine atom)", "bond_dissociation_enthalpy_kcal_per_mol": 71.8}
{"bond": "C-C", "radicals_formed": "C#C[CH2] + [CH2]CCBr", "bond_dissociation_enthalpy_kcal_per_mol": 79.3}
{"bond": "C-C", "radicals_formed": "C#CC[CH2] + [CH2]CBr", "bond_dissociation_enthalpy_kcal_per_mol": 88.7}
{"bond": "C-H", "radicals_formed": "C#C[CH]CCCBr + [H] (hydrogen atom)", "bond_dissociation_enthalpy_kcal_per_mol": 89.0}
{"bond": "C-C", "radicals_formed": "C#CCC[CH2] + [CH2]Br", "bond_dissociation_enthalpy_kcal_per_mol": 90.4}
{"bond": "C-H", "radicals_formed": "C#CCC[CH]CBr + [H] (hydrogen atom)", "bond_dissociation_enthalpy_kcal_per_mol": 96.8}
{"bond": "C-H", "radicals_formed": "C#CCCC[CH]Br + [H] (hydrogen atom)", "bond_dissociation_enthalpy_kcal_per_mol": 98.6}
{"bond": "C-H", "radicals_formed": "C#CC[CH]CCBr + [H] (hydrogen atom)", "bond_dissociation_enthalpy_kcal_per_mol": 100.2}
{"bond": "C-C", "radicals_formed": "[C]#C + [CH2]CCCBr", "bond_dissociation_enthalpy_kcal_per_mol": 125.5}
{"bond": "C-H", "radicals_formed": "[C]#CCCCCBr + [H] (hydrogen atom)", "bond_dissociation_enthalpy_kcal_per_mol": 133.1}